Bond dissociation enthalpies (computed, gas phase, 298.15 K, some bonds left out, ±0.02 eV)

**O=C1OCC(F)C1OC(F)(F)F**

bond: radicals formed; bond dissociation enthalpy (eV)
C-F: O=C1OC[CH]C1OC(F)(F)F + [F] (fluorine atom); 4.781
C-O: O=C1[CH]C(F)CO1 + [O]C(F)(F)F; 3.849
C-O: [O]C1C(=O)OCC1F + F[C](F)F; 4.370
C-F: O=C1OCC(F)C1O[C](F)F + [F] (fluorine atom); 5.531
C-H: O=C1O[CH]C(F)C1OC(F)(F)F + [H] (hydrogen atom); 4.256
C-H: O=C1OC[C](F)C1OC(F)(F)F + [H] (hydrogen atom); 4.395
C-H: O=C1OCC(F)[C]1OC(F)(F)F + [H] (hydrogen atom); 4.045

**C=CC(NC=CC=O)N(C)C**

C-C: [CH]=C (vinyl radical) + CN(C)[CH]NC=CC=O; 3.826
C-N: C=C[CH]N(C)C + [NH]C=CC=O; 2.706
C-N: C=CC([NH])N(C)C + [CH]=CC=O; 4.869
C-C: [CH]=CNC(C=C)N(C)C + [CH]=O (formyl radical); 4.740
C-N: C=C[CH]NC=CC=O + C[N]C; 2.849
C-N: C=CC([N]C)NC=CC=O + [CH3] (methyl radical); 3.558
C-H: [CH]=CC(NC=CC=O)N(C)C + [H] (hydrogen atom); 4.855
C-H: C=[C]C(NC=CC=O)N(C)C + [H] (hydrogen atom); 4.782
C-H: C=C[C](NC=CC=O)N(C)C + [H] (hydrogen atom); 3.316
N-H: C=CC([N]C=CC=O)N(C)C + [H] (hydrogen atom); 4.106
C-H: C=CC(N[C]=CC=O)N(C)C + [H] (hydrogen atom); 4.717
C-H: C=CC(NC=[C]C=O)N(C)C + [H] (hydrogen atom); 5.048
C-H: C=CC(NC=C[C]=O)N(C)C + [H] (hydrogen atom); 3.993
C-H: [CH2]N(C)C(C=C)NC=CC=O + [H] (hydrogen atom); 4.064

**CCc1cocc1Cc1ccccc1**

C-C: [CH3] (methyl radical) + [CH2]c1cocc1Cc1ccccc1; 3.403
C-C: [CH2]C (ethyl radical) + [c]1cocc1Cc1ccccc1; 4.768
C-C: CCc1[c]coc1 + [CH2]c1ccccc1 (benzyl radical); 4.267
C-C: [CH2]c1cocc1CC + [c]1ccccc1 (phenyl radical); 3.986
C-H: [CH2]Cc1cocc1Cc1ccccc1 + [H] (hydrogen atom); 4.387
C-H: C[CH]c1cocc1Cc1ccccc1 + [H] (hydrogen atom); 3.826
C-H: CCc1[c]occ1Cc1ccccc1 + [H] (hydrogen atom); 5.174
C-H: CCc1co[c]c1Cc1ccccc1 + [H] (hydrogen atom); 5.179
C-H: CCc1cocc1[CH]c1ccccc1 + [H] (hydrogen atom); 3.579
C-H: CCc1cocc1Cc1[c]cccc1 + [H] (hydrogen atom); 4.882
C-H: CCc1cocc1Cc1c[c]ccc1 + [H] (hydrogen atom); 4.876
C-H: CCc1cocc1Cc1cc[c]cc1 + [H] (hydrogen atom); 4.895

**OC(c1ccc2nnsc2c1)c1cnsn1**

C-O: [OH] (hydroxyl radical) + [CH](c1ccc2nnsc2c1)c1cnsn1; 3.396
C-C: O[CH]c1cnsn1 + [c]1ccc2nnsc2c1; 3.671
C-C: O[CH]c1ccc2nnsc2c1 + [c]1cnsn1; 3.793
O-H: [O]C(c1ccc2nnsc2c1)c1cnsn1 + [H] (hydrogen atom); 4.716
C-H: O[C](c1ccc2nnsc2c1)c1cnsn1 + [H] (hydrogen atom); 3.231
C-H: OC(c1[c]cc2nnsc2c1)c1cnsn1 + [H] (hydrogen atom); 4.906
C-H: OC(c1c[c]c2nnsc2c1)c1cnsn1 + [H] (hydrogen atom); 4.984
C-H: OC(c1[c]c2snnc2cc1)c1cnsn1 + [H] (hydrogen atom); 4.923
C-H: OC(c1ccc2nnsc2c1)c1[c]nsn1 + [H] (hydrogen atom); 4.912

**O=C(Cc1ccccc1)NO**

C-C: [CH2]C(=O)NO + [c]1ccccc1 (phenyl radical); 4.310
C-N: O=[C]Cc1ccccc1 + [NH]O; 3.445
N-O: [NH]C(=O)Cc1ccccc1 + [OH] (hydroxyl radical); 3.093
C-H: O=C([CH]c1ccccc1)NO + [H] (hydrogen atom); 3.705
C-H: O=C(Cc1[c]cccc1)NO + [H] (hydrogen atom); 4.893
C-H: O=C(Cc1c[c]ccc1)NO + [H] (hydrogen atom); 4.896
C-H: O=C(Cc1cc[c]cc1)NO + [H] (hydrogen atom); 4.906
N-H: O=C(Cc1ccccc1)[N]O + [H] (hydrogen atom); 3.739
O-H: [O]NC(=O)Cc1ccccc1 + [H] (hydrogen atom); 3.430

**C=CC(OC=CS(C)=O)c1ccc([N+](=O)[O-])cc1**

C-C: [CH]=C (vinyl radical) + CS(=O)C=CO[CH]c1ccc([N+](=O)[O-])cc1; 3.704
C-O: C=C[CH]c1ccc([N+](=O)[O-])cc1 + CS(=O)C=C[O]; 1.879
C-O: C=CC([O])c1ccc([N+](=O)[O-])cc1 + [CH]=CS(C)=O; 4.408
C-S: [CH]=COC(C=C)c1ccc([N+](=O)[O-])cc1 + C[S]=O; 2.847
C-S: C=CC(OC=C[S]=O)c1ccc([N+](=O)[O-])cc1 + [CH3] (methyl radical); 2.220
C-C: C=C[CH]OC=CS(C)=O + O=[N+]([O-])c1cc[c]cc1; 3.767
C-H: [CH]=CC(OC=CS(C)=O)c1ccc([N+](=O)[O-])cc1 + [H] (hydrogen atom); 4.836
C-H: C=[C]C(OC=CS(C)=O)c1ccc([N+](=O)[O-])cc1 + [H] (hydrogen atom); 4.778
C-H: C=C[C](OC=CS(C)=O)c1ccc([N+](=O)[O-])cc1 + [H] (hydrogen atom); 3.332
C-H: C=CC(O[C]=CS(C)=O)c1ccc([N+](=O)[O-])cc1 + [H] (hydrogen atom); 4.730
C-H: C=CC(OC=[C]S(C)=O)c1ccc([N+](=O)[O-])cc1 + [H] (hydrogen atom); 4.618
C-H: [CH2]S(=O)C=COC(C=C)c1ccc([N+](=O)[O-])cc1 + [H] (hydrogen atom); 4.457
C-H: C=CC(OC=CS(C)=O)c1[c]cc([N+](=O)[O-])cc1 + [H] (hydrogen atom); 4.920
C-H: C=CC(OC=CS(C)=O)c1c[c]c([N+](=O)[O-])cc1 + [H] (hydrogen atom); 5.014